**Calculated bond dissociation enthalpies (gas phase, 298.15 K, from a machine-learned potential, ±0.5 kcal/mol)**

**C[Si](C)(C)C(O)(O)CC1CO1**

{"bond": "C-H", "radicals_formed": "C[Si](C)(C)C(O)(O)CC1[CH]O1 + [H]", "bond_dissociation_enthalpy_kcal_per_mol": 104.2}
{"bond": "C-H", "radicals_formed": "C[Si](C)(C)C(O)(O)C[C]1CO1 + [H]", "bond_dissociation_enthalpy_kcal_per_mol": 102.0}
{"bond": "C-H", "radicals_formed": "[CH2][Si](C)(C)C(O)(O)CC1CO1 + [H]", "bond_dissociation_enthalpy_kcal_per_mol": 101.0}
{"bond": "C-H", "radicals_formed": "C[Si](C)(C)C(O)(O)[CH]C1CO1 + [H]", "bond_dissociation_enthalpy_kcal_per_mol": 97.2}
{"bond": "C-C", "radicals_formed": "[CH2]C(O)(O)[Si](C)(C)C + [CH]1CO1", "bond_dissociation_enthalpy_kcal_per_mol": 96.9}
{"bond": "C-Si", "radicals_formed": "[CH3] + C[Si](C)C(O)(O)CC1CO1", "bond_dissociation_enthalpy_kcal_per_mol": 93.2}
{"bond": "O-H", "radicals_formed": "C[Si](C)(C)C([O])(O)CC1CO1 + [H]", "bond_dissociation_enthalpy_kcal_per_mol": 92.5}
{"bond": "C-O", "radicals_formed": "C[Si](C)(C)[C](O)CC1CO1 + [OH]", "bond_dissociation_enthalpy_kcal_per_mol": 91.4}
{"bond": "C-C", "radicals_formed": "C[Si](C)(C)[C](O)O + [CH2]C1CO1", "bond_dissociation_enthalpy_kcal_per_mol": 83.1}
{"bond": "C-Si", "radicals_formed": "C[Si](C)C + O[C](O)CC1CO1", "bond_dissociation_enthalpy_kcal_per_mol": 79.5}

**C[Si](C)(C)CC(O)(O)CCl**

{"bond": "O-H", "radicals_formed": "C[Si](C)(C)CC([O])(O)CCl + [H]", "bond_dissociation_enthalpy_kcal_per_mol": 108.2}
{"bond": "C-H", "radicals_formed": "C[Si](C)(C)CC(O)(O)[CH]Cl + [H]", "bond_dissociation_enthalpy_kcal_per_mol": 100.4}
{"bond": "C-H", "radicals_formed": "[CH2][Si](C)(C)CC(O)(O)CCl + [H]", "bond_dissociation_enthalpy_kcal_per_mol": 100.2}
{"bond": "C-H", "radicals_formed": "C[Si](C)(C)[CH]C(O)(O)CCl + [H]", "bond_dissociation_enthalpy_kcal_per_mol": 98.4}
{"bond": "C-O", "radicals_formed": "C[Si](C)(C)C[C](O)CCl + [OH]", "bond_dissociation_enthalpy_kcal_per_mol": 96.8}
{"bond": "C-Si", "radicals_formed": "C[Si](C)C + [CH2]C(O)(O)CCl", "bond_dissociation_enthalpy_kcal_per_mol": 92.7}
{"bond": "C-Si", "radicals_formed": "[CH3] + C[Si](C)CC(O)(O)CCl", "bond_dissociation_enthalpy_kcal_per_mol": 92.3}
{"bond": "C-C", "radicals_formed": "C[Si](C)(C)C[C](O)O + [CH2]Cl", "bond_dissociation_enthalpy_kcal_per_mol": 87.2}
{"bond": "C-Cl", "radicals_formed": "[CH2]C(O)(O)C[Si](C)(C)C + [Cl]", "bond_dissociation_enthalpy_kcal_per_mol": 86.1}
{"bond": "C-C", "radicals_formed": "[CH2][Si](C)(C)C + O[C](O)CCl", "bond_dissociation_enthalpy_kcal_per_mol": 85.4}

**C[Si](C)(C)CC(O)(O)c1ccc(F)cc1**

{"bond": "C-F", "radicals_formed": "C[Si](C)(C)CC(O)(O)c1cc[c]cc1 + [F]", "bond_dissociation_enthalpy_kcal_per_mol": 126.7}
{"bond": "C-H", "radicals_formed": "C[Si](C)(C)CC(O)(O)c1c[c]c(F)cc1 + [H]", "bond_dissociation_enthalpy_kcal_per_mol": 115.4}
{"bond": "C-H", "radicals_formed": "C[Si](C)(C)CC(O)(O)c1[c]cc(F)cc1 + [H]", "bond_dissociation_enthalpy_kcal_per_mol": 113.3}
{"bond": "O-H", "radicals_formed": "C[Si](C)(C)CC([O])(O)c1ccc(F)cc1 + [H]", "bond_dissociation_enthalpy_kcal_per_mol": 106.2}
{"bond": "C-H", "radicals_formed": "[CH2][Si](C)(C)CC(O)(O)c1ccc(F)cc1 + [H]", "bond_dissociation_enthalpy_kcal_per_mol": 101.6}
{"bond": "C-C", "radicals_formed": "C[Si](C)(C)C[C](O)O + Fc1cc[c]cc1", "bond_dissociation_enthalpy_kcal_per_mol": 101.3}
{"bond": "C-H", "radicals_formed": "C[Si](C)(C)[CH]C(O)(O)c1ccc(F)cc1 + [H]", "bond_dissociation_enthalpy_kcal_per_mol": 97.8}
{"bond": "C-Si", "radicals_formed": "C[Si](C)C + [CH2]C(O)(O)c1ccc(F)cc1", "bond_dissociation_enthalpy_kcal_per_mol": 92.5}
{"bond": "C-Si", "radicals_formed": "[CH3] + C[Si](C)CC(O)(O)c1ccc(F)cc1", "bond_dissociation_enthalpy_kcal_per_mol": 92.3}
{"bond": "C-O", "radicals_formed": "C[Si](C)(C)C[C](O)c1ccc(F)cc1 + [OH]", "bond_dissociation_enthalpy_kcal_per_mol": 87.4}
{"bond": "C-C", "radicals_formed": "[CH2][Si](C)(C)C + O[C](O)c1ccc(F)cc1", "bond_dissociation_enthalpy_kcal_per_mol": 78.1}